A distorted molecule, computed positions (bohr) and forces (hartree/bohr, ±0.00018). Atoms in the order of the SMILES, hydrogens last

CC(=O)NCOCF

Energy above the relaxed shape: 0.0058 hartree

atom x y z Fx Fy Fz
C1 4.922 -0.782 0.632 -0.0017 0.0170 0.0124
C2 2.193 -0.887 -0.288 0.0175 0.0089 0.0237
O3 1.623 -0.719 -2.480 -0.0049 -0.0030 -0.0210
N4 0.434 -1.029 1.585 0.0052 -0.0135 0.0049
C5 -2.177 -0.957 1.010 0.0112 0.0290 -0.0253
O6 -2.888 1.617 0.639 -0.0125 0.0115 -0.0059
C7 -3.738 2.209 -1.780 0.0302 0.0015 0.0012
F8 -6.095 1.321 -2.163 -0.0201 -0.0068 -0.0019
H9 5.188 -1.663 2.503 -0.0019 0.0018 -0.0097
H10 6.125 -1.656 -0.756 0.0034 -0.0030 -0.0032
H11 5.515 1.248 0.827 -0.0075 -0.0183 -0.0039
H12 0.980 -0.846 3.392 0.0005 -0.0011 -0.0015
H13 -2.583 -2.013 -0.695 0.0016 -0.0048 -0.0013
H14 -3.224 -1.596 2.545 -0.0167 -0.0155 0.0255
H15 -2.474 1.332 -3.164 -0.0039 0.0008 -0.0006
H16 -3.756 4.263 -2.017 -0.0004 -0.0044 0.0066